Enthalpies of isomers of C11H9NS (calculated, gas phase, 298.15 K, machine-learned potential, ±0.6 kcal/mol)

isomer	ΔH relative to the lowest isomer listed (kcal/mol)
C#Cc1c[nH]c2cc(SC)ccc12	34.8
C#Cc1ccc2c(SC)c[nH]c2c1	34.6
C=Cc1ccc2ccc(S)cc2n1	5.1
C=Cc1ccc2ccc(S)nc2c1	3.4
Sc1cccc(-c2ccncc2)c1	0.1
Sc1ccc(-c2ccncc2)cc1	0.0